Reaction enthalpies from bond strengths (calculated, gas phase, 298.15 K, bond dissociation enthalpies in kcal/mol, ±0.5 kcal/mol)

CCC(=O)C[N+](=O)[O-] + OO (hydrogen peroxide) -> CO (methanol) + O=C(CO)C[N+](=O)[O-]; broken C-C in CCC(=O)C[N+](=O)[O-] 84.6, O-O in OO (hydrogen peroxide) 50.1; formed C-O in CO (methanol) 91.8, C-O in O=C(CO)C[N+](=O)[O-] 87.8; ΔH 134.7 - 179.6 = -44.9 kcal/mol